Computed geometry (isolated molecules, Å, at the energy minimum)

**C[Si](C)(C)N(C(=O)C1CCCC1)c1ccccc1, C15H23NOSi**

Rotational constants (GHz): 0.441, 0.342, 0.234

41
C[Si](C)(C)N(C(=O)C1CCCC1)c1ccccc1
H 1.0483 0.0589 -4.1390
C 1.0912 -3.2479 0.6733
C -0.9476 1.3515 1.8110
C -1.9311 -2.8978 1.1898
H -2.6976 -2.2129 1.5564
H -2.2668 1.1067 -2.6851
N -0.2107 -0.5609 0.4789
H -1.3758 -0.3114 -3.2453
C 0.1084 -1.7237 3.1112
C 1.3775 1.1448 1.2219
C 0.6333 3.0133 2.5510
H -2.1612 -3.1531 0.1575
C -0.4475 -0.5846 -0.8766
H 1.7525 0.1661 -1.8711
C 0.0739 0.6586 1.1647
Si -0.2435 -2.1310 1.3259
O -0.6626 -1.6557 -1.4286
C 1.6550 2.3207 1.9108
H -0.6480 -1.0647 3.5383
H -1.4667 3.0578 2.9985
H 0.9285 -3.4738 -0.3785
H 1.0989 -4.1850 1.2337
H 0.1126 -2.6479 3.6928
H 1.4542 1.8930 -1.7613
C 0.9383 1.0512 -3.6991
H 2.1659 0.5965 0.7245
H 2.0747 -2.7884 0.7836
C -1.2718 0.7151 -2.8934
H 1.0792 -1.2437 3.2396
C -0.3791 0.7173 -1.6452
H -0.6570 1.5379 -0.9863
H -0.5637 2.6026 -3.6824
H -1.9819 -3.8056 1.7944
H 2.6690 2.6931 1.9490
H 1.6924 1.6989 -4.1436
C 1.0701 0.9602 -2.1733
H 0.8501 3.9260 3.0875
C -0.6686 2.5252 2.5009
C -0.4914 1.5373 -3.9155
H -1.9563 0.9633 1.7643
H -0.8450 1.3923 -4.9353

**C[C@@H]1CO[C@@](NS(=O)(=O)c2ccccc2)(OC(F)(F)F)CC[C@@H]1F, C14H17F4NO4S**

Rotational constants (GHz): 0.369, 0.177, 0.145

41
C[C@@H]1CO[C@@](NS(=O)(=O)c2ccccc2)(OC(F)(F)F)CC[C@@H]1F
C -1.4975 1.8040 -0.0113
F -0.7911 2.8077 -0.5287
O -0.0506 -2.8908 0.5027
H -2.4260 -2.2704 0.0994
F 2.4116 -0.7895 -2.8715
C -1.7083 -1.6100 2.0056
H 2.7847 -0.2318 -0.2782
O -0.7714 0.9372 0.7103
C 0.4013 0.2578 0.2057
C -3.3108 -0.6290 3.4912
H 2.4175 2.3365 -1.8593
C 0.4294 0.3923 -2.3744
H 0.8492 -1.3166 -1.1471
C -2.6855 -1.7978 1.0355
H 4.8396 1.9128 -1.6457
H -3.5581 -0.1831 4.4436
S -0.0429 -2.0587 1.6579
H -1.2343 -0.9273 3.9835
H 3.3925 1.3415 0.2353
F -2.4090 2.3168 0.7998
H -0.0916 -0.0894 -3.2017
C 1.8915 0.5060 -2.7645
H 1.9642 0.9425 -3.7629
F -2.1455 1.2212 -1.0294
C 4.2298 1.2487 -2.2565
H -4.7551 -1.5237 0.5539
N 0.7539 -0.6621 1.2656
C -3.9862 -1.3846 1.2998
O 0.5766 -2.4614 2.8764
H 4.6247 0.2382 -2.1668
O 1.3792 1.2381 0.1805
C -4.2954 -0.7959 2.5210
C 0.1854 -0.4562 -1.1261
H 4.3325 1.5553 -3.2967
C 2.6407 0.8456 -0.3759
C -2.0087 -1.0373 3.2378
H 0.0198 1.3966 -2.2843
C 2.7712 1.3024 -1.8179
H -5.3069 -0.4726 2.7212
H 1.0046 -0.1567 2.1071
H -0.8250 -0.8558 -1.1347

**C[C@@H]1CO[C@@](NS(=O)(=O)c2ccccc2)(OC(F)(F)F)CC[C@H]1F, C14H17F4NO4S**

Rotational constants (GHz): 0.391, 0.159, 0.142

41
C[C@@H]1CO[C@@](NS(=O)(=O)c2ccccc2)(OC(F)(F)F)CC[C@H]1F
H -2.1469 -1.0811 1.4449
O -1.7321 0.1504 -0.1795
O 1.0990 -3.5178 -0.4685
H -4.4977 1.2836 3.2831
H 0.0452 2.2411 2.5696
H -0.7909 2.3832 1.0304
F -2.3225 2.5780 3.2174
H -5.0754 0.2134 2.0040
F -1.1585 1.8152 -2.2657
C 2.3747 -1.8036 -2.5230
C 4.0983 -0.1972 -3.0217
H -3.4824 -0.6889 0.3665
C -0.3778 -0.0304 0.0446
O 1.8384 -1.9018 1.2802
O 0.2973 0.8305 -0.8918
C -2.6088 -0.2764 0.8677
H -0.0105 -0.3618 2.1240
H 4.8766 0.9084 -1.3539
H -3.9546 -0.3935 3.2251
C -1.8897 1.4037 2.5995
H 1.6853 -2.5772 -2.8299
H -0.5915 -1.7781 -1.0114
H -1.6852 0.6907 3.4058
S 1.3572 -2.1872 -0.0297
C 3.2046 -1.1776 -3.4432
N -0.1013 -1.4317 -0.1970
C -3.0329 0.8889 1.7448
H 3.1555 -1.4552 -4.4860
H 1.1836 0.6145 1.3192
C 2.4503 -1.4326 -1.1835
H 4.7400 0.2899 -3.7418
C 4.1741 0.1547 -1.6785
C -0.1485 0.9603 -2.1564
C 0.1137 0.4447 1.4036
H -3.3310 1.7035 1.0798
H 3.3979 -0.2143 0.3010
C -4.2126 0.4746 2.6153
C -0.5984 1.7119 1.8679
C 3.3474 -0.4639 -0.7487
F -0.5459 -0.1975 -2.7006
F 0.8561 1.4269 -2.8837

**C[C@@H]1CO[C@](NS(=O)(=O)c2ccccc2)(OC(F)(F)F)CC[C@@H]1F, C14H17F4NO4S**

Rotational constants (GHz): 0.281, 0.199, 0.135

41
C[C@@H]1CO[C@](NS(=O)(=O)c2ccccc2)(OC(F)(F)F)CC[C@@H]1F
C 0.5319 -3.9377 -1.9348
H -0.2879 -4.6117 -1.6895
H -4.2992 1.0053 3.3207
S 0.0771 2.8122 0.3166
F 2.5649 2.1855 -2.3051
C 0.2154 -2.5132 -1.4940
C -1.2930 2.2295 1.2625
C 3.2508 1.3026 -1.5741
O -0.3620 3.9173 -0.4700
H 1.7225 -1.7728 -2.8364
O 1.1899 2.9100 1.2006
H 2.2287 -1.7548 -1.1521
H -1.1557 -0.5642 0.0281
H 0.6938 -3.9771 -3.0109
H -0.1684 2.1483 3.0792
C -3.4534 1.3484 2.7423
H 0.8807 0.4250 1.4681
O 2.5788 0.8496 -0.5026
C -2.2242 1.5400 3.3605
H -4.5634 1.4628 0.9050
C -2.5228 2.0496 0.6337
H 1.4268 -4.3081 -1.4378
C 0.9040 -0.2906 0.6500
H 0.2582 1.9692 -1.7299
C 1.1807 0.4789 -0.6296
H -0.7632 -1.2434 1.5970
C -0.3856 -1.1022 0.5843
H -2.6248 2.2614 -0.4214
F 0.7977 -3.1328 0.7191
C -0.1901 -2.4773 -0.0291
H 1.7511 -0.9434 0.8469
H -2.1122 1.3494 4.4180
H -0.6435 -2.1435 -2.0615
F 3.6165 0.3171 -2.4026
H -1.1006 -3.0668 0.0961
F 4.3545 1.8899 -1.1450
N 0.3150 1.6168 -0.7847
C -3.6036 1.6044 1.3802
C 1.3812 -1.5936 -1.8191
O 0.9658 -0.2244 -1.7980
C -1.1322 1.9844 2.6195